**Calculated conformers (gas phase, atoms numbered as in the SMILES, hydrogens last, from a machine-learned potential, ±0.4 kJ/mol)**

CC[C@H]1CCCC[C@H]1Br:

conformer: shape, energy above the lowest (kJ/mol)
1: C1-C2-C3-C4 178°; C2 on C3 equatorial; Br9 on C8 axial, 0.00
2: C1-C2-C3-C4 62°; C2 on C3 axial; Br9 on C8 equatorial, 8.72
3: C1-C2-C3-C4 -33°; C2 on C3 equatorial; Br9 on C8 axial, 14.61
4: C1-C2-C3-C4 -75°; C2 on C3 axial; Br9 on C8 equatorial, 25.05

CC[C@H]1CCCC[C@@H]1Br:

1: C1-C2-C3-C4 62°; C2 on C3 equatorial; Br9 on C8 equatorial, 0.00
2: C1-C2-C3-C4 -69°; C2 on C3 equatorial; Br9 on C8 equatorial, 0.19
3: C1-C2-C3-C4 170°; C2 on C3 axial; Br9 on C8 axial, 6.28
4: C1-C2-C3-C4 127°; C2 on C3 equatorial; Br9 on C8 equatorial, 7.17
5: C1-C2-C3-C4 -67°; C2 on C3 axial; Br9 on C8 axial, 22.20

C=CCN/C=C\C(C)(C)C:

1: C1-C2-C3-N4 3°; C2-C3-N4-C5 -74°; C3-N4-C5-C6 160°; C5-C6-C7-C8 -64°, 0.00
2: C1-C2-C3-N4 -122°; C2-C3-N4-C5 -169°; C3-N4-C5-C6 -150°; C5-C6-C7-C8 -178°, 1.65
3: C1-C2-C3-N4 7°; C2-C3-N4-C5 -168°; C3-N4-C5-C6 -150°; C5-C6-C7-C8 -178°, 2.92
4: C1-C2-C3-N4 -122°; C2-C3-N4-C5 -171°; C3-N4-C5-C6 -150°; C5-C6-C7-C8 8°, 3.96
5: C1-C2-C3-N4 -125°; C2-C3-N4-C5 70°; C3-N4-C5-C6 155°; C5-C6-C7-C8 -13°, 5.55

FCBC(F)(F)F:

1: F1-C2-B3-C4 180°; C2-B3-C4-F5 1°, 0.00
2: F1-C2-B3-C4 180°; C2-B3-C4-F5 179°, 2.94
3: F1-C2-B3-C4 -1°; C2-B3-C4-F5 180°, 4.71